Geometry (computed, isolated molecules, Å, at the energy minimum):

CO/C(CC(C)(C)C)=N\CC(N)=O, C9H18N2O2

Rotational constants (GHz): 1.201, 0.435, 0.352

31
CO/C(CC(C)(C)C)=N\CC(N)=O
C 0.14 -0.56 -1.13
C 1.37 -1.03 -0.31
C 2.11 0.17 0.27
H 0.24 -1.50 1.49
H 0.51 -2.89 0.43
C -2.33 -1.83 -0.39
H 1.83 -2.25 1.40
H 3.01 -0.17 0.79
H -0.12 4.84 0.81
H 0.48 0.16 -1.88
H -1.96 1.44 1.74
H 2.61 -1.12 -2.09
H 1.49 0.72 0.98
C 2.29 -1.77 -1.28
O -2.32 4.08 1.78
H 3.18 -2.12 -0.76
H -2.50 -1.76 -1.46
H -1.56 -2.57 -0.19
H -0.28 -1.41 -1.66
C -1.84 1.97 0.79
H 2.41 0.86 -0.51
N -0.81 1.36 -0.03
O -1.99 -0.56 0.16
N -0.36 3.88 0.65
C 0.96 -1.97 0.82
H 1.79 -2.64 -1.71
H -2.81 1.94 0.30
C -1.54 3.42 1.12
H -3.25 -2.12 0.11
C -0.93 0.13 -0.32
H 0.20 3.28 0.08

CO/C(CC(C)(C)C)=N\CN(C)C, C10H22N2O

Rotational constants (GHz): 1.122, 0.458, 0.376

35
CO/C(CC(C)(C)C)=N\CN(C)C
H -0.80 -3.82 -1.06
H -1.57 -1.54 -1.28
C -0.74 -2.37 1.27
H -3.99 0.28 0.56
H -1.71 -2.81 1.04
H -0.36 2.22 1.39
H 0.01 -0.96 -1.80
H 2.52 1.80 0.39
H 0.67 -4.21 -0.16
H 2.96 3.45 0.88
C -0.15 2.38 0.33
H -0.21 -3.06 1.93
H 1.59 2.74 -1.74
H -0.91 -1.44 1.82
C 0.07 -2.13 -0.00
C -0.84 0.25 -0.32
H 2.06 -1.46 -0.52
H -3.40 -0.18 -1.05
C -3.18 -0.21 0.02
C 2.16 2.71 0.89
H 1.92 2.47 1.92
N 0.09 1.10 -0.33
H -1.01 2.88 -0.11
O -2.01 0.53 0.33
H 2.09 4.35 -1.17
C 1.47 -1.65 0.37
H -3.11 -1.24 0.36
C 1.28 3.62 -1.14
H 0.40 4.06 -1.60
H 0.77 -3.31 -1.68
C 0.18 -3.45 -0.77
H 1.97 -2.41 0.97
N 0.99 3.27 0.24
H 1.43 -0.73 0.95
C -0.63 -1.11 -0.93